**Geometry, calculated (gas phase, Å, at the energy minimum)**

28
C9H10N4O4S
H -0.24 -1.34 -1.33
N -1.66 1.20 -1.77
C 1.11 -3.47 1.84
C -0.88 1.55 -0.83
O 3.31 -2.63 0.76
H -2.20 4.20 -1.39
C -2.71 3.54 -2.08
H 3.26 -0.73 2.08
O 1.50 -3.49 -0.73
C 0.23 -0.76 -0.56
C -2.52 2.14 -2.32
O -4.11 2.98 -3.62
H 0.05 -3.55 1.63
S 1.92 -2.78 0.44
H -0.84 2.56 -0.41
C 0.04 0.59 -0.23
H 1.12 0.21 3.64
H 2.77 0.98 2.31
N 1.56 -0.10 1.08
N -3.65 4.04 -2.84
C 2.43 -0.05 2.24
H -3.69 0.97 -3.82
C -3.43 1.88 -3.29
H 1.55 -4.45 1.99
H 1.29 -2.83 2.70
O 1.77 -0.47 3.41
C 1.21 -1.18 0.31
N 0.83 0.98 0.77
SMILES: CS(=O)(=O)c1cc(/C=N/c2cnoc2)nn1CO

41
C14H19NO6S
H -2.94 -1.77 -0.42
H -3.40 -2.32 -2.05
C -3.15 0.06 -3.12
C -1.09 -1.34 -3.29
N 2.83 2.27 4.36
H 4.47 1.94 3.01
H -3.74 -0.65 -3.71
C -2.81 -1.59 -1.48
O -3.27 -0.28 -1.74
O -1.31 -1.64 1.61
H -1.15 0.80 -3.01
C 3.41 2.21 3.03
H -1.57 -2.09 -3.94
H -1.78 1.84 1.45
C 1.28 -0.47 0.39
O 3.39 -0.85 -0.72
C 2.67 1.25 2.13
C -1.35 -1.76 -1.85
H -0.02 -1.36 -3.50
H -1.63 0.28 -4.62
C 0.63 0.13 1.49
C 2.66 -0.25 0.24
H 2.85 -1.55 -1.11
O -1.10 0.04 3.41
H 0.82 1.38 3.22
H 2.97 1.39 4.84
O -0.60 -0.90 -0.95
C 0.62 -1.30 -0.65
H 3.34 3.21 2.59
C 1.32 0.97 2.35
H 3.28 2.98 4.91
O 1.20 -2.20 -1.24
H -3.08 0.62 1.53
C 3.33 0.63 1.09
S -1.02 -0.29 2.02
C -1.70 0.03 -3.56
H 4.39 0.78 0.93
C -2.08 0.84 1.17
H -1.04 -2.79 -1.68
H -2.02 0.68 0.10
H -3.59 1.04 -3.23
SMILES: CS(=O)(=O)c1cc(CN)cc(O)c1C(=O)O[C@@H]1CCCOC1

44
C15H20ClN5O2S
H -1.03 -0.65 -4.40
H 0.27 -0.24 1.73
S 2.48 4.24 -2.68
O 3.42 4.82 -1.76
C 0.82 0.55 -2.02
C -1.94 -1.60 0.94
H 1.44 -1.56 1.75
C 2.51 2.34 -0.76
H -1.77 -1.01 0.04
Cl 2.89 0.83 1.41
C -0.36 0.01 -3.86
C -0.59 -2.19 1.39
H -2.60 -2.42 0.65
H -2.25 -1.83 4.63
N -0.01 -0.32 -2.64
N 0.83 1.95 -3.97
H -1.61 -4.12 3.84
H -1.95 -0.15 2.56
C 0.55 -1.18 1.25
N -1.83 -3.36 3.22
C 2.06 2.65 -2.02
H 0.22 -1.42 -0.81
C 1.22 1.72 -2.69
C 1.27 0.23 -0.69
H -4.17 -0.91 3.52
H 4.21 3.31 -3.96
H -0.39 -1.84 3.50
H 3.16 3.03 -0.25
C -2.66 -0.75 1.98
N 0.04 1.10 -4.56
H -4.20 -2.20 2.32
H 2.64 3.39 -4.85
H -3.48 -3.08 4.44
C 2.14 1.14 -0.11
H -3.31 -0.04 1.47
H -0.37 -3.04 0.74
C -3.54 -1.58 2.93
H 0.24 -3.38 2.95
C -0.59 -2.69 2.83
O 1.26 4.93 -2.99
N 0.84 -0.95 -0.17
C 3.32 3.90 -4.18
C -2.77 -2.47 3.89
H 3.61 4.87 -4.58
SMILES: CS(=O)(=O)c1cc(Cl)c(NC[C@@H]2CCCCNC2)c2ncnnc12

29
C10H10ClFN4O2S
H -1.87 1.35 1.57
C -2.13 0.61 0.81
C 3.35 1.81 0.75
O 3.91 0.03 -1.06
C -2.26 -2.52 2.59
H 2.63 2.00 1.54
C -1.18 0.32 -1.54
H 4.36 1.78 1.15
H -3.04 0.95 0.31
C -0.11 0.17 -2.44
C -1.00 0.49 -0.17
H -1.23 -0.24 -4.08
N -0.32 0.07 -3.80
C -2.45 -0.69 1.46
H 0.43 -0.37 -4.31
S 3.05 0.21 0.07
C 0.31 0.49 0.29
O 3.05 -0.74 1.15
F 0.51 0.64 1.62
H 3.27 2.55 -0.05
N -3.59 -1.32 1.38
N -3.47 -2.50 2.10
C 1.40 0.32 -0.55
C 1.18 0.17 -1.91
N -1.57 -1.41 2.22
H -1.85 -3.31 3.20
H 2.04 0.04 -2.56
H -0.62 -1.17 2.44
Cl -2.78 0.27 -2.19
SMILES: CS(=O)(=O)c1cc(N)c(Cl)c(Cc2nnc[nH]2)c1F

40
C14H19N3O3S
H -2.09 -0.46 -3.61
H -2.74 0.56 0.17
H 4.03 1.68 1.61
H -1.55 -2.46 -1.80
H -4.48 -1.65 -2.36
H 0.45 -2.06 0.43
C -3.41 0.09 -0.55
H -4.00 0.51 -2.59
C -2.31 -1.70 -1.81
H 1.17 -1.98 1.91
S 3.00 -0.47 3.03
C 2.49 0.20 1.49
C 3.19 1.33 1.04
O 2.81 -1.90 3.01
H -0.77 -0.68 -0.41
H -2.78 1.61 -2.01
C 1.00 0.36 -0.37
H -2.99 -1.94 0.34
H 2.07 -0.21 5.14
H -3.91 -3.20 -1.62
C -3.74 -2.15 -1.75
H -4.43 0.33 -0.24
C -3.15 -1.40 -0.58
C 1.41 -0.33 0.79
N -0.16 -0.13 -1.00
C 1.82 0.20 4.16
C -0.65 0.18 -2.24
C 1.70 1.46 -0.84
H 4.44 3.14 -0.31
O 4.29 0.07 3.37
H 1.37 1.94 -1.75
H 3.41 3.22 -1.60
N 0.67 -1.45 1.21
N 3.48 3.09 -0.61
O -0.06 0.88 -3.04
C -3.11 0.58 -1.97
H 1.91 1.28 4.16
H 0.83 -0.11 3.85
C 2.81 1.94 -0.15
C -2.03 -0.39 -2.52
SMILES: CS(=O)(=O)c1cc(N)cc(NC(=O)[C@@H]2CC[C@H]3C[C@H]32)c1N